**Bond lengths and angles, computed (isolated molecules, atoms numbered as in the SMILES, hydrogens last)**

**C#Cc1c(/C=C\c2cccnn2)noc1C**

bond,length (Å)
C1#C2,1.207
C2-C3,1.416
C3:C4,1.436
C4-C5,1.466
C5=C6,1.339
C6-C7,1.470
C7:C8,1.399
C8:C9,1.374
C9:C10,1.393
C10:N11,1.331
N11:N12,1.329
C4:N13,1.310
N13:O14,1.395
O14:C15,1.340
C15-C16,1.480
C15:C3,1.363
N12:C7,1.337
C1-H17,1.062
C5-H18,1.081
C6-H19,1.082
C8-H20,1.080
C9-H21,1.080
C10-H22,1.081
C16-H23,1.089
C16-H24,1.089
C16-H25,1.087

angle,value (degrees)
C1-C2-C3,178.8
C2-C3-C4,128.8
C2-C3-C15,127.4
C4-C3-C15,103.7
C3-C4-C5,129.2
C3-C4-N13,111.0
C5-C4-N13,119.6
C4-C5-C6,126.1
C5-C6-C7,126.2
C6-C7-C8,122.5
C6-C7-N12,114.8
C8-C7-N12,122.7
C7-C8-C9,117.2
C8-C9-C10,117.1

**C#Cc1c(C=O)cc(NO)c(O)c1C(=O)Nc1ccccn1**

bond,length (Å)
C1#C2,1.209
C2-C3,1.433
C3:C4,1.398
C4-C5,1.481
C5=O6,1.212
C4:C7,1.397
C7:C8,1.373
C8-N9,1.397
N9-O10,1.416
C8:C11,1.413
C11-O12,1.335
C11:C13,1.407
C13-C14,1.495
C14=O15,1.240
C14-N16,1.348
N16-C17,1.403
C17:C18,1.396
C18:C19,1.387
C19:C20,1.389
C20:C21,1.387
C21:N22,1.333
C13:C3,1.425
N22:C17,1.335
C1-H23,1.063
C5-H24,1.099
C7-H25,1.079
N9-H26,1.012
O10-H27,0.960
O12-H28,0.992
N16-H29,1.010
C18-H30,1.075
C19-H31,1.081
C20-H32,1.079
C21-H33,1.082

angle,value (degrees)
C1-C2-C3,179.2
C2-C3-C4,117.5
C2-C3-C13,122.8
C4-C3-C13,119.7
C3-C4-C5,121.4
C3-C4-C7,121.1
C5-C4-C7,117.4
C4-C5-O6,122.9
C4-C7-C8,120.2
C7-C8-N9,123.7
C7-C8-C11,119.7
N9-C8-C11,116.5
C8-N9-O10,111.8
C8-C11-O12,114.6

**C#Cc1c(C[C@H](O)NN)cnn1[C@@H](CO)CNN**

bond,length (Å)
C1#C2,1.207
C2-C3,1.416
C3:C4,1.391
C4-C5,1.491
C5-C6,1.525
C6-O7,1.429
C6-N8,1.429
N8-N9,1.426
C4:C10,1.403
C10:N11,1.335
N11:N12,1.340
N12-C13,1.458
C13-C14,1.524
C14-O15,1.409
C13-C16,1.539
C16-N17,1.447
N17-N18,1.423
N12:C3,1.360
C1-H19,1.062
C5-H20,1.091
C5-H21,1.090
C6-H22,1.095
O7-H23,0.961
N8-H24,1.012
N9-H25,1.010
N9-H26,1.015
C10-H27,1.077
C13-H28,1.092
C14-H29,1.090
C14-H30,1.094
O15-H31,0.966
C16-H32,1.089
C16-H33,1.092
N17-H34,1.010
N18-H35,1.015
N18-H36,1.011

angle,value (degrees)
C1-C2-C3,179.0
C2-C3-C4,130.2
C2-C3-N12,122.7
C4-C3-N12,107.2
C3-C4-C5,126.9
C3-C4-C10,103.8
C5-C4-C10,129.3
C4-C5-C6,111.9
C5-C6-O7,111.0
C5-C6-N8,109.5
O7-C6-N8,109.2
C6-N8-N9,114.2
C4-C10-N11,111.9
C10-N11-N12,105.3

**C#Cc1c(CC)c(C=C)cc(NN)c1C(=O)O**

bond,length (Å)
C1#C2,1.207
C2-C3,1.434
C3:C4,1.402
C4-C5,1.506
C5-C6,1.528
C4:C7,1.408
C7-C8,1.474
C8=C9,1.336
C7:C10,1.388
C10:C11,1.396
C11-N12,1.383
N12-N13,1.410
C11:C14,1.411
C14-C15,1.478
C15=O16,1.216
C15-O17,1.339
C14:C3,1.415
C1-H18,1.062
C5-H19,1.088
C5-H20,1.090
C6-H21,1.090
C6-H22,1.089
C6-H23,1.090
C8-H24,1.082
C9-H25,1.081
C9-H26,1.080
C10-H27,1.078
N12-H28,1.008
N13-H29,1.013
N13-H30,1.009
O17-H31,0.966

angle,value (degrees)
C1-C2-C3,175.1
C2-C3-C4,117.2
C2-C3-C14,121.2
C4-C3-C14,121.5
C3-C4-C5,120.5
C3-C4-C7,118.2
C5-C4-C7,121.2
C4-C5-C6,111.9
C4-C7-C8,120.8
C4-C7-C10,120.5
C8-C7-C10,118.7
C7-C8-C9,124.3
C7-C10-C11,121.8
C10-C11-N12,120.3

**C#Cc1c(CN)ccc(C=C)c1SCNS(=O)(=O)c1ccccn1**

bond,length (Å)
C1#C2,1.209
C2-C3,1.433
C3:C4,1.405
C4-C5,1.504
C5-N6,1.467
C4:C7,1.390
C7:C8,1.385
C8:C9,1.398
C9-C10,1.470
C10=C11,1.336
C9:C12,1.405
C12-S13,1.776
S13-C14,1.805
C14-N15,1.459
N15-S16,1.617
S16=O17,1.424
S16=O18,1.427
S16-C19,1.781
C19:C20,1.387
C20:C21,1.390
C21:C22,1.386
C22:C23,1.392
C23:N24,1.332
C12:C3,1.410
N24:C19,1.332
C1-H25,1.063
C5-H26,1.090
C5-H27,1.095
N6-H28,1.014
N6-H29,1.013
C7-H30,1.082
C8-H31,1.081
C10-H32,1.082
C11-H33,1.080
C11-H34,1.082
C14-H35,1.089
C14-H36,1.088
N15-H37,1.011
C20-H38,1.079
C21-H39,1.080
C22-H40,1.080
C23-H41,1.082

angle,value (degrees)
C1-C2-C3,176.2
C2-C3-C4,118.6
C2-C3-C12,120.7
C4-C3-C12,120.7
C3-C4-C5,121.0
C3-C4-C7,118.4
C5-C4-C7,120.6
C4-C5-N6,110.5
C4-C7-C8,121.2
C7-C8-C9,121.3
C8-C9-C10,120.1
C8-C9-C12,118.3
C10-C9-C12,121.5
C9-C10-C11,124.1

**C#Cc1c(CN)cncc1NC(=O)[C@H]1C[C@@H](C(=O)O)CCS1**

bond,length (Å)
C1#C2,1.208
C2-C3,1.429
C3:C4,1.397
C4-C5,1.502
C5-N6,1.465
C4:C7,1.389
C7:N8,1.332
N8:C9,1.333
C9:C10,1.399
C10-N11,1.398
N11-C12,1.368
C12=O13,1.212
C12-C14,1.529
C14-C15,1.519
C15-C16,1.524
C16-C17,1.508
C17=O18,1.202
C17-O19,1.352
C16-C20,1.535
C20-C21,1.520
C21-S22,1.806
C10:C3,1.406
S22-C14,1.819
C1-H23,1.062
C5-H24,1.089
C5-H25,1.096
N6-H26,1.012
N6-H27,1.013
C7-H28,1.083
C9-H29,1.077
N11-H30,1.011
C14-H31,1.096
C15-H32,1.090
C15-H33,1.090
C16-H34,1.094
O19-H35,0.966
C20-H36,1.092
C20-H37,1.091
C21-H38,1.089
C21-H39,1.092

angle,value (degrees)
C1-C2-C3,177.1
C2-C3-C4,121.2
C2-C3-C10,119.6
C4-C3-C10,119.2
C3-C4-C5,121.3
C3-C4-C7,117.4
C5-C4-C7,121.3
C4-C5-N6,110.1
C4-C7-N8,124.1
C7-N8-C9,118.6
N8-C9-C10,122.5
C9-C10-N11,124.3
C9-C10-C3,118.2
N11-C10-C3,117.5